Computed proton affinities of N=C(N)Cc1ccccc1 (gas phase, 298.15 K, ±0.5 kcal/mol)

ion formed	atom	proton affinity (kcal/mol)
NC(=[NH2+])Cc1ccccc1	N	237.8